**Geometry (calculated, isolated molecules, Å, at the energy minimum)**

19
C8H10O
H -0.53 -1.81 3.95
H -1.55 1.37 1.74
H 1.43 -1.08 -1.14
C 0.95 0.26 1.23
H -1.02 0.77 -1.60
H 1.46 1.12 1.67
C 0.38 -0.55 2.30
C -0.11 -1.22 3.17
H 1.72 -0.31 0.71
H -0.49 2.66 1.19
H 0.44 -2.43 -2.98
C 0.59 -0.66 -1.68
C -0.23 0.35 -0.99
H -1.01 -1.30 -3.04
O 0.89 -0.36 -3.05
C -0.11 0.77 0.28
H -1.79 2.09 0.14
C -1.04 1.78 0.86
C 0.03 -1.45 -2.77
SMILES: C#CC/C(C)=C\[C@H]1CO1

17
C7H9Cl
H 2.24 1.97 -0.93
H -1.26 -1.44 -0.79
H -1.42 -0.17 1.92
Cl 0.95 1.90 -2.88
C 0.69 -2.71 1.40
H 1.83 0.32 -1.39
H 0.36 -1.08 -1.33
C 0.29 1.37 -0.30
C 1.43 1.32 -1.25
C -1.57 0.50 1.07
H 1.09 -3.36 2.14
H -1.64 1.52 1.44
C -0.47 0.34 0.08
H -2.53 0.23 0.62
C 0.25 -1.98 0.55
C -0.29 -1.07 -0.46
H 0.06 2.35 0.10
SMILES: C#CC/C(C)=C\CCl

19
C7H11N
H -1.75 -1.61 0.31
C -1.46 -0.82 -2.77
H -0.87 1.66 1.07
H 0.79 2.52 -0.50
H 0.91 -2.22 -1.03
H 0.47 -2.85 0.55
C -1.38 -0.78 -1.57
N 0.94 2.66 0.49
C 0.21 1.64 1.25
H 0.36 1.85 2.31
C 0.94 -2.01 0.04
H 1.84 0.19 1.19
C -1.25 -0.73 -0.11
H -1.78 0.14 0.26
C 0.79 0.30 0.93
H -1.54 -0.85 -3.83
H 1.97 -1.94 0.36
H 0.59 3.58 0.71
C 0.19 -0.74 0.33
SMILES: C#CC/C(C)=C\CN

18
C7H10O
C -0.75 1.74 -0.15
C 1.54 -2.45 0.25
H 1.96 -2.14 1.21
H -2.12 -1.43 0.27
C 0.58 2.31 -0.31
H 2.23 -2.16 -0.55
H -2.81 -0.11 -0.68
H -2.65 0.06 1.06
C 0.30 -0.50 -0.05
H -1.37 2.03 -1.01
C -2.17 -0.35 0.17
H -1.23 2.20 0.72
C -0.80 0.24 -0.01
H 1.29 -0.06 -0.18
O 0.27 -1.86 0.04
H 2.64 3.22 -0.56
H 1.40 -3.52 0.24
C 1.68 2.79 -0.45
SMILES: C#CC/C(C)=C/OC

19
C7H10OS
C -0.76 0.02 -0.50
H -0.11 0.65 -2.46
C -1.69 -0.92 2.83
O 1.88 2.54 0.26
C 0.30 0.46 0.18
H -1.60 -1.02 3.88
C 2.91 0.13 -0.03
C -0.93 0.11 -1.99
S 1.66 1.31 -0.55
H 0.35 0.39 1.26
H -2.08 -1.63 -0.26
C -1.80 -0.80 1.64
H -2.83 -0.08 -0.03
H 3.87 0.54 -0.33
H -0.98 -0.89 -2.43
H -1.86 0.62 -2.22
H 2.73 -0.82 -0.51
C -1.93 -0.65 0.19
H 2.86 0.04 1.06
SMILES: C#CC/C(C)=C/[S@](C)=O

21
C9H12
H 1.18 2.89 -0.36
C 0.26 0.43 -1.28
H 1.10 0.57 -1.96
C 0.51 0.91 0.11
H -0.38 -1.38 -2.40
H -1.12 -1.22 -0.74
H -1.14 0.97 -2.93
C -0.13 -2.10 1.73
H -1.85 1.09 -1.26
C 0.97 -1.39 1.08
H 0.66 2.69 1.32
H 0.92 0.55 2.12
C -1.05 -2.67 2.26
C 0.79 0.11 1.14
H 1.90 -1.65 1.59
H -0.53 2.78 0.01
H 1.06 -1.72 0.05
C 0.45 2.40 0.29
H -1.86 -3.18 2.73
C -1.09 0.66 -1.90
C -0.64 -0.73 -1.58
SMILES: C#CC/C=C(/C)C1CC1